Calculated positions (Å), relaxed molecules. Atoms in no particular order

atom  x (Å)   y (Å)   z (Å)
N1    -0.528  -0.194  -0.361
H2    -1.018  -0.262  1.690
C3    0.746   -0.081  -0.805
O4    1.176   -0.661  -1.787
H5    -2.084  0.710   0.663
H6    2.624   0.849   -0.569
H7    -0.918  -1.530  -1.895
C8    -1.408  -1.151  -1.005
C9    1.903   0.423   1.346
C10   1.680   0.857   -0.030
H11   -0.496  1.318   1.104
H12   -2.344  -0.664  -1.277
C13   -1.050  0.423   0.843
N14   2.049   0.067   2.436
H15   1.295   1.876   -0.023
H16   -1.627  -1.979  -0.329

Bonds of each atom but hydrogen, with their lengths:
N1: C3 1.354, C8 1.451, C13 1.450
C3: N1 1.354, O4 1.219, C10 1.534
O4: C3 1.219
C8: N1 1.451, H7 1.084, H12 1.090, H16 1.091
C9: C10 1.460, N14 1.156
C10: C3 1.534, H6 1.087, C9 1.460, H15 1.089
C13: N1 1.450, H2 1.090, H5 1.088, H11 1.084
N14: C9 1.156

Double bond: C3=O4
Triple bond: C9#N14

SMILES: CN(C)C(=O)CC#N

Atoms in the order of the SMILES: C13, N1, C8, C3, O4, C10, C9, N14

---

atom  x (Å)   y (Å)   z (Å)
H1    -2.905  -0.509  -2.075
C2    1.952   0.176   0.227
H3    -2.045  -1.817  -1.280
O4    -2.298  0.416   0.835
H5    2.126   -1.417  1.617
C6    2.721   -0.578  1.266
H7    -0.656  2.012   0.470
H8    0.562   1.905   -0.871
C9    -2.684  -0.954  -1.107
O10   -0.829  0.467   -0.878
O11   0.800   0.669   0.758
C12   -0.033  1.370   -0.141
H13   -3.599  -1.257  -0.612
H14   3.653   -0.930  0.839
C15   -1.958  0.036   -0.251
O16   2.279   0.342   -0.915
H17   2.913   0.069   2.120

Bonds of each atom but hydrogen, with their lengths:
C2: C6 1.496, O11 1.361, O16 1.199
O4: C15 1.200
C6: C2 1.496, H5 1.087, H14 1.084, H17 1.088
C9: H1 1.088, H3 1.088, H13 1.084, C15 1.497
O10: C12 1.411, C15 1.361
O11: C2 1.361, C12 1.412
C12: H7 1.083, H8 1.083, O10 1.411, O11 1.412
C15: O4 1.200, C9 1.497, O10 1.361
O16: C2 1.199

Double bonds: C2=O16, O4=C15

SMILES: CC(=O)OCOC(C)=O

Atoms in the order of the SMILES: C6, C2, O16, O11, C12, O10, C15, C9, O4

---

atom  x (Å)   y (Å)   z (Å)
C1    -2.712  -0.374  -3.450
H2    2.897   -1.381  2.213
N3    0.252   0.377   -0.081
H4    3.177   -1.462  3.940
C5    -0.375  -0.459  -0.822
O6    -1.921  -0.997  -2.550
O7    1.895   -1.111  0.539
H8    -3.123  1.708   -3.930
H9    -3.286  -1.013  -4.095
C10   -1.674  1.213   -2.287
H11   -0.247  -1.537  -0.711
C12   -2.604  0.979   -3.337
C13   -1.286  -0.018  -1.842
C14   1.820   -0.085  3.365
C15   1.168   -0.183  0.830
H16   0.172   0.849   2.406
H17   -1.327  2.154   -1.900
N18   2.790   -0.997  3.138
O19   1.483   0.280   4.475
H20   1.717   1.498   1.954
C21   1.186   0.560   2.141

Bonds of each atom but hydrogen, with their lengths:
C1: O6 1.350, H9 1.074, C12 1.362
N3: C5 1.281, C15 1.408
C5: N3 1.281, H11 1.091, C13 1.437
O6: C1 1.350, C13 1.365
O7: C15 1.214
C10: C12 1.422, C13 1.365, H17 1.075
C12: C1 1.362, H8 1.074, C10 1.422
C13: C5 1.437, O6 1.365, C10 1.365
C14: N18 1.351, O19 1.216, C21 1.522
C15: N3 1.408, O7 1.214, C21 1.507
N18: H2 1.007, H4 1.005, C14 1.351
O19: C14 1.216
C21: C14 1.522, C15 1.507, H16 1.087, H20 1.094

Double bonds: N3=C5, O7=C15, C14=O19
Aromatic bonds: C1:O6, C1:C12, O6:C13, C10:C12, C10:C13

N3=C5 E: C15 and C13 on opposite sides

SMILES: NC(=O)CC(=O)/N=C/c1ccco1

Atoms in the order of the SMILES: N18, C14, O19, C21, C15, O7, N3, C5, C13, C10, C12, C1, O6